## Computed vibrations of CN(C)/C=N\C(=O)Cc1ccc(C#N)cc1, C12H13N3O (isolated molecules, harmonic)

Harmonic vibrations (cm^-1): 24, 28, 39, 71, 88, 131, 143, 154, 190, 220, 244, 265, 287, 318, 384, 408, 411, 421, 448, 467, 548, 557, 570, 655, 674, 719, 755, 786, 829, 849, 856, 883, 908, 972, 981, 991, 994, 1042, 1095, 1105, 1125, 1133, 1150, 1173, 1198, 1217, 1228, 1266, 1294, 1305, 1319, 1348, 1440, 1444, 1458, 1461, 1480, 1484, 1493, 1494, 1513, 1537, 1545, 1610, 1656, 1666, 1706, 2279, 3037, 3044, 3080, 3103, 3124, 3130, 3139, 3145, 3149, 3189, 3191, 3208, 3209
Zero-point energy: 146.2 kcal/mol
Entropy at 298.15 K (vibrations below 60 cm^-1 counted as 60): 523.2 J/(mol K)
Rotational constants (GHz): 0.844, 0.324, 0.274